Heats of reaction (computed, gas phase, 298.15 K, from a machine-learned potential, ±0.8 kcal/mol)

| reaction | ΔH (kcal/mol) |
| --- | --- |
| CC(C)(C)C=CC=Cc1ccc(C#N)cc1 + hydrogen, [H][H] → CC(C)(C)CCC=Cc1ccc(C#N)cc1 | -22.9 |
| CC(C)(C)C=CC=Cc1ccc(C#N)cc1 + 1,3-butadiene, C=CC=C → CC(C)(C)C=CC1CC=CCC1c1ccc(C#N)cc1 | -33.6 |
| CC=CC=CNC(C)=O + ethylene, C=C → CC(=O)NC1C=CC(C)CC1 | -36.8 |
| CC=CC=CNC(C)=O + hydrogen, [H][H] → CCCC=CNC(C)=O | -23.3 |
| CC=CC=Cc1ccc(C(F)(F)F)cc1 + nitric acid, O[N+](=O)[O-] → CC=CC=Cc1ccc(C(F)(F)F)c([N+](=O)[O-])c1 + water, O | -22.6 |
| CC=CC=Cc1ccc(C(F)(F)F)cc1 + hydrogen chloride, Cl → CCC(Cl)C=Cc1ccc(C(F)(F)F)cc1 | -9.6 |
| CC=CC=Cc1ccc(F)cc1 + bromine, BrBr → CC=CC(Br)C(Br)c1ccc(F)cc1 | -21.1 |
| CC=CC=Cc1ccc(F)cc1 + hydrogen chloride, Cl → CCC(Cl)C=Cc1ccc(F)cc1 | -10.0 |